# Proton affinities of CP(C)C1CN1 (computed, isolated molecules, 298.15 K, from a machine-learned potential, ±1.8 kJ/mol)

| ion formed | atom | proton affinity (kJ/mol) |
| --- | --- | --- |
| C[PH+](C)C1CN1 | P | 954 |
| CP(C)C1C[NH2+]1 | N | 930 |